# Conformers of C1CC[C@@H]2CC[C@@H]3CCNC[C@]23CC1 (computed, isolated molecules, atoms numbered as in the SMILES, hydrogens last, from a machine-learned potential, ±0.4 kJ/mol)

conformer: shape, energy above the lowest (kJ/mol)
1: C6 on C7 axial; C13 on C12 axial; C4 on C12 equatorial, 0.00
2: differs in other angles, 14.17
3: differs in other angles, 14.94
4: differs in other angles, 22.47
5: differs in other angles, 24.93